Geometry, computed (isolated molecules, Å, at the energy minimum)

24
C8H11ClO3S
H -2.219 0.306 1.245
C -0.043 -1.083 0.127
H 0.776 -0.039 1.773
C -0.655 3.161 -1.247
H -1.271 1.144 2.466
H 0.232 -0.355 -0.635
C -1.506 2.155 -0.681
C -0.200 -0.433 1.489
H 2.235 -3.619 -1.416
H -2.439 1.786 -1.071
H 1.281 3.886 -0.403
O 0.934 -3.328 1.109
H 0.466 -3.489 -1.647
C 1.380 -2.947 -1.429
H 1.548 -2.136 -2.133
C -0.905 1.742 0.463
S 1.299 -2.283 0.203
C -1.229 0.701 1.470
Cl -1.540 -1.873 -0.413
C 0.399 3.273 -0.406
H -0.485 -1.193 2.215
H -0.809 3.718 -2.153
O 2.484 -1.507 0.431
O 0.268 2.415 0.643
SMILES: CS(=O)(=O)[C@@H](Cl)CCc1ccco1